Enthalpies of homolysis (computed, isolated molecules, 298.15 K, from a machine-learned potential, ±1.8 kJ/mol)

O=Cc1ccnnn1

bond: radicals formed | enthalpy of homolysis (kJ/mol)
C-C: formyl radical ([CH]=O) + [c]1ccnnn1 | 383
C-H: O=[C]c1ccnnn1 + hydrogen atom ([H]) | 396
C-H: O=Cc1c[c]nnn1 + hydrogen atom ([H]) | 453
C-H: O=Cc1[c]cnnn1 + hydrogen atom ([H]) | 476

CN=C(C)O

C-N: methyl radical ([CH3]) + CC(=[N])O | 332
C-H: [CH2]N=C(C)O + hydrogen atom ([H]) | 372
O-H: CN=C(C)[O] + hydrogen atom ([H]) | 393
C-H: [CH2]C(O)=NC + hydrogen atom ([H]) | 396
C-C: CN=[C]O + methyl radical ([CH3]) | 398
C-O: C[C]=NC + hydroxyl radical ([OH]) | 440